**Geometry and vibrations of CCN1CCS[C@@]1(O)C#Cc1coc([C@@H](F)OC)c1F, C13H15F2NO3S, computed (gas phase, Å, at the energy minimum)**

35
CCN1CCS[C@@]1(O)C#Cc1coc([C@@H](F)OC)c1F
H 4.7422 2.4224 0.8831
O 3.7661 4.1907 1.2266
C -3.2945 -3.2330 -0.9374
C 1.1274 1.0614 -0.5066
H -0.0316 2.7551 -1.3761
O 1.8415 3.1840 -0.6134
C 0.8335 2.3343 -0.8987
H 4.5568 5.5383 2.5034
H -3.5617 -2.6024 -2.9897
C 2.4367 1.1689 0.0609
H -1.9005 -1.1630 1.2964
F 3.1302 0.1645 0.5764
C 4.9186 4.7951 1.8018
C -2.7018 -1.8362 0.9925
C -2.9775 -3.3206 -2.4205
C -1.1515 -2.3199 -0.8072
N -2.5228 -2.1026 -0.4360
C -0.3574 -1.0916 -0.7066
H 5.5282 5.2723 1.0373
H 0.2144 -3.6486 -0.3950
H -4.3546 -3.0480 -0.7780
C 4.0720 3.1417 0.4021
C 2.8309 2.4601 -0.0209
C -4.0441 -1.1859 1.2703
H -2.5895 -2.7569 1.5756
S -1.2201 -2.8704 -2.5575
H -4.1286 -0.9473 2.3297
F 4.7553 3.6095 -0.7157
O -0.5885 -3.3280 0.0245
C 0.3263 -0.1000 -0.6211
H 5.5140 4.0495 2.3335
H -3.0168 -4.1640 -0.4290
H -3.1327 -4.3207 -2.8160
H -4.8745 -1.8425 1.0149
H -4.1454 -0.2666 0.6965

Harmonic vibrations (cm^-1): 6, 22, 30, 43, 58, 73, 85, 99, 128, 140, 145, 154, 170, 195, 218, 232, 250, 270, 282, 319, 339, 347, 378, 388, 424, 440, 463, 490, 540, 560, 576, 611, 646, 676, 688, 711, 720, 766, 801, 808, 836, 842, 885, 955, 980, 986, 1009, 1017, 1034, 1049, 1083, 1117, 1132, 1159, 1172, 1186, 1187, 1194, 1237, 1249, 1253, 1258, 1274, 1294, 1324, 1338, 1355, 1370, 1396, 1404, 1405, 1425, 1479, 1490, 1492, 1500, 1500, 1503, 1511, 1521, 1521, 1606, 1713, 2309, 2998, 3004, 3028, 3039, 3046, 3082, 3088, 3108, 3113, 3122, 3131, 3143, 3168, 3292, 3823
Zero-point energy: 168.7 kcal/mol
Entropy at 298.15 K (vibrations below 60 cm^-1 counted as 60): 632.7 J/(mol K)
Rotational constants (GHz): 0.756, 0.107, 0.103